# Proton affinities (computed, isolated molecules, 298.15 K, machine-learned potential, ±3 kJ/mol)

## N#Cc1cc(C=Nc2cc(F)nc(N)n2)co1

ion formed: atom; proton affinity (kJ/mol)
N#Cc1cc(C=Nc2cc(F)nc(N)[nH+]2)co1: N; 911.2
N#Cc1cc(C=[NH+]c2cc(F)nc(N)n2)co1: N; 900.8
N#Cc1cc(C=Nc2cc(F)[nH+]c(N)n2)co1: N; 888.7
N#Cc1cc(C=Nc2cc(F)nc([NH3+])n2)co1: N; 829.2
[NH+]#Cc1cc(C=Nc2cc(F)nc(N)n2)co1: N; 790.7

## N#Cc1cc(F)cc(C(=O)O)c1S(N)(=O)=O

N#Cc1cc(F)cc(C(O)=[OH+])c1S(N)(=O)=O: O; 827.1
[NH+]#Cc1cc(F)cc(C(=O)O)c1S(N)(=O)=O: N; 816.9
N#Cc1cc(F)cc(C(=O)O)c1S(N)(=O)=[OH+]: O; 792.1

## N#Cc1cc(OC(F)(F)F)ccc1OC(F)(F)F

[NH+]#Cc1cc(OC(F)(F)F)ccc1OC(F)(F)F: N; 790.6
N#Cc1cc(OC(F)(F)F)ccc1[OH+]C(F)(F)F: O; 658.6
N#Cc1cc([OH+]C(F)(F)F)ccc1OC(F)(F)F: O; 644.2

## N#Cc1cc(OCO)nc(C(=O)O)c1

N#Cc1cc(OCO)[nH+]c(C(=O)O)c1: N; 885.5
N#Cc1cc(OCO)nc(C(O)=[OH+])c1: O; 823.6
[NH+]#Cc1cc(OCO)nc(C(=O)O)c1: N; 773.0
N#Cc1cc([OH+]CO)nc(C(=O)O)c1: O; 718.4

## N#Cc1cc(S(N)(=O)=O)ccn1

N#Cc1cc(S(N)(=O)=O)cc[nH+]1: N; 854.5
[NH+]#Cc1cc(S(N)(=O)=O)ccn1: N; 787.2
N#Cc1cc(S(N)(=O)=[OH+])ccn1: O; 752.5

## N#Cc1cc(SC2CNC2NS(=O)(=O)C2CCOCC2)no1

N#Cc1cc(SC2C[NH2+]C2NS(=O)(=O)C2CCOCC2)no1: N; 945.6
N#Cc1cc(SC2CNC2NS(=O)(=O)C2CCOCC2)[nH+]o1: N; 865.8
N#Cc1cc(SC2CNC2NS(=O)(=O)C2CC[OH+]CC2)no1: O; 830.6
N#Cc1cc(SC2CNC2NS(=O)(=[OH+])C2CCOCC2)no1: O; 823.7
N#Cc1cc([SH+]C2CNC2NS(=O)(=O)C2CCOCC2)no1: S; 779.8
[NH+]#Cc1cc(SC2CNC2NS(=O)(=O)C2CCOCC2)no1: N; 776.2